Reaction thermochemistry (computed, gas phase, 298.15 K, ±3 kJ/mol)

reaction: type | reaction enthalpy (kJ/mol)
C=COC(C=CNC(C)=O)OC(C)=O + hydrogen chloride (Cl) ⇌ C=COC(OC(C)=O)C(Cl)CNC(C)=O: addition of hydrogen chloride to the C=C bond | -42
C=COC(C=COC(C)=O)CCO + hydrogen bromide (Br) ⇌ C=COC(CCO)CC(Br)OC(C)=O: addition of hydrogen bromide to the C=C bond | -69
C=COC(C=COC(F)(F)F)c1ccccc1 + chlorine (ClCl) ⇌ C=COC(Cl)(C=COC(F)(F)F)c1ccccc1 + hydrogen chloride (Cl): chlorination of a saturated carbon | -122
C=COC(C=CP(C)C)S(C)=O + hydrogen bromide (Br) ⇌ CC(Br)OC(C=CP(C)C)S(C)=O: addition of hydrogen bromide to the C=C bond | -86
C=COC(C=CS(C)=O)CF + water (O) ⇌ C=COC(CF)C(O)CS(C)=O: addition of water to the C=C bond | -56
C=COC(C=CS(C)=O)c1ccccc1 + hydrogen ([H][H]) ⇌ C=COC(CCS(C)=O)c1ccccc1: hydrogenation of the C=C bond | -133
C=COC(C=C[SiH3])C(=O)OC + bromine (BrBr) ⇌ COC(=O)C(C=C[SiH3])OC(Br)CBr: addition of bromine to the C=C bond | -115
C=COC(C=C[SiH3])CC(=O)O + chlorine (ClCl) ⇌ C=COC(C=C[SiH3])C(Cl)C(=O)O + hydrogen chloride (Cl): chlorination of a saturated carbon | -102
C=COC(C=C[Si](C)(C)C)c1ccccc1 + chlorine (ClCl) ⇌ C=COC(C=C[Si](C)(C)CCl)c1ccccc1 + hydrogen chloride (Cl): chlorination of a saturated carbon | -106
C=COC(C=Cc1ccc(Cl)cc1)C(F)F + methane (C) ⇌ C=COC(C)C=Cc1ccc(Cl)cc1 + FCF: exchange of groups with methane | 20
C=COC(C=Cc1ccc(Cl)cc1)C1CC1 + water (O) ⇌ C=COC(CC(O)c1ccc(Cl)cc1)C1CC1: addition of water to the C=C bond | -38
C=COC(C=Cc1ccc(Cl)cc1)COC + water (O) ⇌ C=COC(COC)CC(O)c1ccc(Cl)cc1: addition of water to the C=C bond | -33